Calculated proton affinities (isolated molecules, 298.15 K, from a machine-learned potential, ±2 kJ/mol):

CCCNCOC:

ion formed: atom; proton affinity (kJ/mol)
- CCC[NH2+]COC: N; 936.6

c1nncc2sncc12:

- c1nsc2cn[nH+]cc12: N; 915.0
- c1n[nH+]cc2sncc12: N; 909.0
- c1nncc2s[nH+]cc12: N; 828.9

CSc1ncnnc1C:

- CSc1nc[nH+]nc1C: N; 933.2
- CSc1ncn[nH+]c1C: N; 912.6
- CSc1[nH+]cnnc1C: N; 866.1
- C[SH+]c1ncnnc1C: S; 762.7

CSc1cccc(N)n1:

- CSc1cccc(N)[nH+]1: N; 950.9
- CSc1cccc([NH3+])n1: N; 875.9
- C[SH+]c1cccc(N)n1: S; 856.4

C=CC(O)C(=O)O:

- C=CC(O)C(O)=[OH+]: O; 812.4
- C=CC([OH2+])C(=O)O: O; 788.5
- C=CC(O)C(=O)[OH2+]: O; 729.1

CSC=CC(C=O)CF:

- C[SH+]C=CC(C=O)CF: S; 814.5